Bond dissociation enthalpy by substituent (calculated, gas phase, 298.15 K, ±3 kJ/mol)

substituent: molecule; product; bond dissociation enthalpy (kJ/mol)
tert-butyl: CC(C)(C)c1cccc(S(=O)(=O)NCS)c1; CC(C)(C)c1[c]c(S(=O)(=O)NCS)ccc1 + [H]; 471.8
nitro: O=[N+]([O-])c1cccc(S(=O)(=O)NCS)c1; O=[N+]([O-])c1[c]c(S(=O)(=O)NCS)ccc1 + [H]; 489.5
methoxy: COc1cccc(S(=O)(=O)NCS)c1; COc1[c]c(S(=O)(=O)NCS)ccc1 + [H]; 478.3
mercapto: O=S(=O)(NCS)c1cccc(S)c1; O=S(=O)(NCS)c1[c]c(S)ccc1 + [H]; 478.3
cyclopropyl: O=S(=O)(NCS)c1cccc(C2CC2)c1; O=S(=O)(NCS)c1[c]c(C2CC2)ccc1 + [H]; 471.3
ethynyl: C#Cc1cccc(S(=O)(=O)NCS)c1; C#Cc1[c]c(S(=O)(=O)NCS)ccc1 + [H]; 482.6
hydroxy: O=S(=O)(NCS)c1cccc(O)c1; O=S(=O)(NCS)c1[c]c(O)ccc1 + [H]; 481.4
H: O=S(=O)(NCS)c1ccccc1; O=S(=O)(NCS)c1[c]cccc1 + [H]; 478.1

chloro: Clc1ccc2cccc(-c3ccccc3)c2c1; Clc1ccc2cc[c]c(-c3ccccc3)c2c1 + [H]; 473.8
methylthio: CSc1ccc2cccc(-c3ccccc3)c2c1; CSc1ccc2cc[c]c(-c3ccccc3)c2c1 + [H]; 472.5
hydroxy: Oc1ccc2cccc(-c3ccccc3)c2c1; Oc1ccc2cc[c]c(-c3ccccc3)c2c1 + [H]; 472.5
amino: Nc1ccc2cccc(-c3ccccc3)c2c1; Nc1ccc2cc[c]c(-c3ccccc3)c2c1 + [H]; 471.8
methyl: Cc1ccc2cccc(-c3ccccc3)c2c1; Cc1ccc2cc[c]c(-c3ccccc3)c2c1 + [H]; 470.2
hydroxymethyl: OCc1ccc2cccc(-c3ccccc3)c2c1; OCc1ccc2cc[c]c(-c3ccccc3)c2c1 + [H]; 472.8
H: c1ccc(-c2cccc3ccccc23)cc1; [c]1ccc2ccccc2c1-c1ccccc1 + [H]; 472.6
bromo: Brc1ccc2cccc(-c3ccccc3)c2c1; Brc1ccc2cc[c]c(-c3ccccc3)c2c1 + [H]; 470.9

vinyl: C=CN1CCNCC1; C=CN1CC[N]CC1 + [H]; 400.2
formyl: O=CN1CCNCC1; O=CN1CC[N]CC1 + [H]; 401.2
tert-butyl: CC(C)(C)N1CCNCC1; CC(C)(C)N1CC[N]CC1 + [H]; 397.4
ethyl: CCN1CCNCC1; CCN1CC[N]CC1 + [H]; 398.2
ethynyl: C#CN1CCNCC1; C#CN1CC[N]CC1 + [H]; 395.5
mercapto: SN1CCNCC1; SN1CC[N]CC1 + [H]; 391.0
acetyl: CC(=O)N1CCNCC1; CC(=O)N1CC[N]CC1 + [H]; 399.4
methylthio: CSN1CCNCC1; CSN1CC[N]CC1 + [H]; 400.2